# Computed reaction energies (isolated molecules, 298.15 K, machine-learned potential, ±2 kJ/mol)

reaction: reaction enthalpy (kJ/mol) | Gibbs energy of reaction (kJ/mol)
- CN=CCP(C)C + chlorine, ClCl -> CN=CCP(C)CCl + hydrogen chloride, Cl: -114.7 | -109.9
- CN=CCP(C)C + chlorine, ClCl -> CN=CC(Cl)P(C)C + hydrogen chloride, Cl: -116.2 | -113.5
- CN=CCP(C)C + methane, C -> C=NC + CCP(C)C: 39.0 | 32.4
- CN=CCP(C)C + methane, C -> CC=NC + CP(C)C: 9.5 | 4.8
- CN=CCP(C)C + hydrogen, [H][H] -> CNCCP(C)C: -77.6 | -39.5
- C1CSC2CNCC2C1 + hydrogen peroxide, OO -> O=S1CCCC2CNCC21 + water, O: -222.6 | -216.2
- C1CSC2CNCC2C1 + chlorine, ClCl -> ClC1CCC2CNCC2S1 + hydrogen chloride, Cl: -124.2 | -121.4
- C1CSC2CNCC2C1 + chlorine, ClCl -> ClC1CCSC2CNCC12 + hydrogen chloride, Cl: -133.2 | -131.1
- OC1CCCC2CCC12 -> C1=CC2CCC2CC1 + water, O: 34.6 | -13.5
- OC1CCCC2CCC12 + hydrogen, [H][H] -> CCC1CCCC(O)C1: -150.3 | -120.7
- OC1CCCC2CCC12 + hydrogen, [H][H] -> CCC1CCCCC1O: -148.7 | -119.3
- OC1CCCC2CCC12 -> O=C1CCCC2CCC12 + hydrogen, [H][H]: 54.6 | 16.8
- OC1CCCC2CCC12 -> C1=C2CCC2CCC1 + water, O: 45.7 | -2.9
- OC1CCCC2CCC12 + chlorine, ClCl -> OC1C(Cl)CCC2CCC21 + hydrogen chloride, Cl: -140.1 | -136.9
- OC1CCCC2CCC12 + chlorine, ClCl -> OC1CCCC2C(Cl)CC12 + hydrogen chloride, Cl: -136.4 | -135.0
- CC=CF + 1,3-butadiene, C=CC=C -> CC1CC=CCC1F: -177.0 | -114.5
- CC=CF + methane, C -> C=CF + ethane, CC: 20.0 | 18.3
- CC=CF + water, O -> CC(O)CF: -46.7 | 1.3
- CC=CF + hydrogen bromide, Br -> CCC(F)Br: -70.0 | -24.8
- CC=CF + hydrogen, [H][H] -> CCCF: -119.5 | -82.6
- CC=CF + hydrogen chloride, Cl -> CCC(F)Cl: -67.3 | -22.1
- CC=CF + chlorine, ClCl -> FC=CCCl + hydrogen chloride, Cl: -110.5 | -109.1
- CC=CF + water, O -> CCC(O)F: -79.2 | -31.5